Geometry and vibrations, computed (gas phase, Å, at the energy minimum):

CC(=O)/N=C\C=C\C(F)F, C6H7F2NO:

17
CC(=O)/N=C\C=C\C(F)F
C 0.40 -1.57 2.63
F 1.50 -1.73 3.41
C -1.50 1.77 -2.13
N 0.59 0.58 -1.79
H -0.15 -0.71 2.99
H -2.08 0.86 -1.99
H -2.06 2.63 -1.78
H 1.53 -1.14 -1.31
C 0.81 -1.46 1.20
O 0.20 2.51 -0.61
C 0.47 -0.41 0.44
H -1.31 1.87 -3.20
H 1.41 -2.27 0.82
C 0.89 -0.33 -0.95
C -0.20 1.68 -1.40
F -0.37 -2.68 2.80
H -0.12 0.40 0.85

Vibrational wavenumbers, cm⁻¹: 31, 43, 84, 100, 102, 156, 194, 286, 343, 430, 438, 493, 538, 616, 645, 712, 810, 857, 964, 993, 1017, 1068, 1073, 1096, 1156, 1188, 1236, 1267, 1326, 1376, 1394, 1400, 1440, 1475, 1483, 1678, 1719, 1765, 3056, 3108, 3118, 3130, 3175, 3177, 3186
Zero-point energy: 78.5 kcal/mol
Entropy at 298.15 K (vibrations below 60 cm^-1 counted as 60): 433.7 J/(mol K)
Rotational constants (GHz): 3.105, 0.477, 0.475

CC(=O)/N=C\C=C/C(N)=O, C6H8N2O2:

18
CC(=O)/N=C\C=C/C(N)=O
H 1.97 -1.44 0.67
H 1.92 -0.95 4.17
N 1.97 -1.10 3.18
O -1.73 -0.82 -2.48
C -1.53 0.29 -2.06
O 0.24 0.31 2.88
H -1.24 0.58 1.23
H 0.42 -0.84 -0.99
H -1.90 2.22 -2.91
H -0.97 1.10 -3.95
H 2.55 -1.83 2.82
C 1.12 -0.84 0.97
C -1.12 1.45 -2.93
N -1.77 0.65 -0.72
C -0.99 0.29 0.22
C 0.23 -0.50 0.02
H -0.21 1.90 -2.54
C 1.03 -0.48 2.41

Vibrational wavenumbers, cm⁻¹: 29, 30, 56, 100, 119, 168, 220, 232, 314, 356, 417, 457, 539, 566, 623, 658, 718, 755, 810, 834, 859, 972, 1008, 1024, 1066, 1078, 1125, 1233, 1268, 1322, 1380, 1398, 1468, 1476, 1483, 1629, 1658, 1694, 1756, 1761, 3052, 3127, 3161, 3171, 3182, 3204, 3610, 3750
Zero-point energy: 87.1 kcal/mol
Entropy at 298.15 K (vibrations below 60 cm^-1 counted as 60): 438.3 J/(mol K)
Rotational constants (GHz): 3.921, 0.550, 0.523

CC(=O)/N=C/C=C/[C@@H]1CO1, C7H9NO2:

19
CC(=O)/N=C/C=C/[C@@H]1CO1
C 0.62 -0.49 -0.18
C 2.52 -1.75 -0.34
H 0.46 -0.70 -1.24
H -0.22 0.50 1.55
C 3.97 -1.48 -0.07
C -1.46 0.78 -0.14
H -4.70 1.69 0.74
C -3.90 1.49 0.04
H -4.14 0.83 -0.78
H 4.18 -0.42 -0.18
H 4.19 -1.74 0.97
H -1.59 0.58 -1.20
O 2.12 -2.60 -1.10
C -2.51 1.57 0.51
H 4.59 -2.07 -0.74
H -2.33 1.85 1.54
C -0.38 0.31 0.50
N 1.65 -0.94 0.43
O -3.09 2.61 -0.29

Vibrational wavenumbers, cm⁻¹: 39, 76, 77, 100, 120, 199, 214, 253, 280, 394, 455, 476, 543, 612, 650, 831, 858, 869, 890, 959, 991, 1003, 1021, 1067, 1096, 1141, 1163, 1175, 1216, 1247, 1256, 1276, 1317, 1372, 1402, 1438, 1475, 1483, 1528, 1659, 1702, 1766, 3056, 3062, 3112, 3129, 3149, 3160, 3175, 3182, 3210
Zero-point energy: 94.2 kcal/mol
Entropy at 298.15 K (vibrations below 60 cm^-1 counted as 60): 430.0 J/(mol K)
Rotational constants (GHz): 5.887, 0.397, 0.385

CC(=O)/N=C/C=C\[C@@H]1CO1, C7H9NO2:

19
CC(=O)/N=C/C=C\[C@@H]1CO1
C 1.73 0.59 -2.10
C 3.13 0.17 -2.46
H -2.21 -0.63 3.58
H -0.73 -2.12 -0.54
H -1.29 1.24 1.28
H 3.08 -0.58 -3.26
H 3.70 1.03 -2.78
N 0.94 -0.48 -1.60
H 0.13 0.86 -0.27
C 0.14 -0.16 -0.65
H -2.27 -1.71 1.27
H 3.60 -0.32 -1.61
C -0.77 -1.14 -0.09
O 1.30 1.70 -2.27
H -1.83 1.17 3.71
C -1.62 -0.91 0.93
C -2.12 0.33 3.09
C -1.79 0.36 1.66
O -3.12 0.61 2.12

Vibrational wavenumbers, cm⁻¹: 35, 56, 81, 118, 127, 167, 221, 282, 309, 387, 430, 511, 609, 632, 658, 798, 851, 854, 892, 949, 996, 1004, 1018, 1055, 1074, 1098, 1160, 1168, 1200, 1245, 1266, 1283, 1349, 1395, 1405, 1464, 1475, 1482, 1526, 1647, 1692, 1766, 3056, 3085, 3112, 3128, 3166, 3175, 3175, 3197, 3210
Zero-point energy: 94.4 kcal/mol
Entropy at 298.15 K (vibrations below 60 cm^-1 counted as 60): 429.3 J/(mol K)
Rotational constants (GHz): 3.865, 0.479, 0.452

CC(=O)/N=C/C=C/CC#N, C7H8N2O:

18
CC(=O)/N=C/C=C/CC#N
O 2.00 0.08 2.67
H -0.66 -0.00 4.16
H 1.47 -0.55 0.29
C -1.58 1.01 -3.25
C 0.81 -0.14 2.64
C -0.20 0.30 -0.85
N -0.00 0.21 1.53
H 1.28 -0.51 -2.09
H -0.57 -1.58 3.40
C 0.03 -0.75 3.77
C -0.30 0.32 -3.37
C 0.32 0.00 -2.04
H -0.45 -0.60 -3.94
C 0.50 -0.05 0.38
H 0.38 0.94 -3.96
N -2.59 1.56 -3.14
H 0.71 -1.08 4.55
H -1.15 0.81 -0.75

Vibrational wavenumbers, cm⁻¹: 40, 66, 74, 117, 122, 139, 216, 272, 305, 339, 355, 440, 497, 607, 625, 691, 787, 864, 902, 969, 996, 1005, 1021, 1049, 1067, 1186, 1242, 1246, 1272, 1331, 1364, 1392, 1407, 1468, 1475, 1483, 1663, 1705, 1768, 2306, 3052, 3057, 3058, 3088, 3129, 3163, 3175, 3187
Zero-point energy: 86.9 kcal/mol
Entropy at 298.15 K (vibrations below 60 cm^-1 counted as 60): 435.9 J/(mol K)
Rotational constants (GHz): 3.912, 0.459, 0.424

CC(=O)/N=C/C=C\CC#N, C7H8N2O:

18
CC(=O)/N=C/C=C\CC#N
C 0.79 -1.08 -0.57
N -2.59 -2.14 -3.43
C 0.62 1.76 1.72
H 1.86 -1.13 -0.71
N 1.18 0.78 0.85
O -0.25 1.49 2.52
H 2.31 3.02 1.89
C 1.27 3.10 1.59
H 1.25 3.42 0.55
C -1.49 -2.08 -1.06
H -1.92 -1.26 -0.49
C 0.33 -0.01 0.30
H 0.47 -2.73 -1.79
C -2.12 -2.11 -2.38
H -0.73 0.12 0.49
H -1.76 -3.00 -0.54
C 0.01 -1.98 -1.17
H 0.76 3.82 2.22

Vibrational wavenumbers, cm⁻¹: 24, 38, 100, 112, 120, 154, 189, 256, 350, 352, 393, 438, 526, 608, 613, 654, 764, 886, 933, 952, 992, 994, 1014, 1027, 1068, 1162, 1240, 1246, 1272, 1321, 1381, 1403, 1446, 1470, 1475, 1483, 1652, 1699, 1768, 2302, 3057, 3059, 3081, 3129, 3132, 3176, 3177, 3198
Zero-point energy: 87.0 kcal/mol
Entropy at 298.15 K (vibrations below 60 cm^-1 counted as 60): 434.0 J/(mol K)
Rotational constants (GHz): 3.405, 0.467, 0.451